## Calculated conformers (isolated molecules, atoms numbered as in the SMILES, hydrogens last, ±0.004 eV)

### NN[C@H]1CCS[C@]2(F)OCC[C@@H](C(=O)O)C[C@H]12

conformer	shape	ΔE (eV)
1	H18-N1-N2-C3 87°; N1-N2-C3-C4 77°; C11-C12-C13-O14 4°; C12-C13-O15-H31 179°; N2 on C3 axial; F8 on C7 axial; O9 on C7 equatorial; C16 on C17 axial	0.000
2	H18-N1-N2-C3 -89°; N1-N2-C3-C4 79°; C11-C12-C13-O14 2°; C12-C13-O15-H31 179°; N2 on C3 axial; F8 on C7 axial; O9 on C7 equatorial; C16 on C17 axial	0.005
3	H18-N1-N2-C3 85°; N1-N2-C3-C4 76°; C11-C12-C13-O14 137°; C12-C13-O15-H31 -177°; N2 on C3 axial; F8 on C7 axial; O9 on C7 equatorial; C16 on C17 axial	0.019
4	H18-N1-N2-C3 -91°; N1-N2-C3-C4 172°; C11-C12-C13-O14 8°; C12-C13-O15-H31 -179°; N2 on C3 axial; F8 on C7 axial; O9 on C7 equatorial; C16 on C17 axial	0.163
5	H18-N1-N2-C3 86°; N1-N2-C3-C4 -73°; C11-C12-C13-O14 17°; C12-C13-O15-H31 -178°; N2 on C3 equatorial; F8 on C7 equatorial; O9 on C7 axial; C16 on C17 equatorial	0.170

### NN[C@H]1CCS[C@@]2(F)OCC[C@H](C(=O)O)C[C@H]12

conformer	shape	ΔE (eV)
1	H18-N1-N2-C3 147°; N1-N2-C3-C4 -75°; C11-C12-C13-O14 -147°; C12-C13-O15-H31 177°; N2 on C3 equatorial; F8 on C7 axial; O9 on C7 equatorial; C16 on C17 equatorial	0.000
2	H18-N1-N2-C3 -92°; N1-N2-C3-C4 63°; C11-C12-C13-O14 -20°; C12-C13-O15-H31 177°; N2 on C3 equatorial; F8 on C7 axial; O9 on C7 equatorial; C16 on C17 equatorial	0.032
3	H18-N1-N2-C3 86°; N1-N2-C3-C4 -73°; C11-C12-C13-O14 -103°; C12-C13-O15-H31 -178°; N2 on C3 equatorial; F8 on C7 axial; O9 on C7 equatorial; C16 on C17 equatorial	0.034
4	H18-N1-N2-C3 -32°; N1-N2-C3-C4 70°; C11-C12-C13-O14 -107°; C12-C13-O15-H31 -178°; N2 on C3 equatorial; F8 on C7 axial; O9 on C7 equatorial; C16 on C17 equatorial	0.052
5	H18-N1-N2-C3 87°; N1-N2-C3-C4 -73°; C11-C12-C13-O14 111°; C12-C13-O15-H31 179°; N2 on C3 equatorial; F8 on C7 axial; O9 on C7 equatorial; C16 on C17 equatorial	0.070

### CC(C)(C)/C=C\OCc1ccc(C#N)cc1

conformer	shape	ΔE (eV)
1	C1-C2-C5-C6 -177°; C5-C6-O7-C8 170°; C6-O7-C8-C9 -71°; O7-C8-C9-C10 -22°	0.000
2	C1-C2-C5-C6 -63°; C5-C6-O7-C8 -167°; C6-O7-C8-C9 -178°; O7-C8-C9-C10 180°	0.028
3	C1-C2-C5-C6 -5°; C5-C6-O7-C8 163°; C6-O7-C8-C9 -69°; O7-C8-C9-C10 -38°	0.047
4	C1-C2-C5-C6 128°; C5-C6-O7-C8 -154°; C6-O7-C8-C9 70°; O7-C8-C9-C10 -121°	0.054
5	C1-C2-C5-C6 -4°; C5-C6-O7-C8 -137°; C6-O7-C8-C9 74°; O7-C8-C9-C10 -101°	0.062

### C#Cn1ccc(OC)n1

conformer	shape	ΔE (eV)
1	C5-C6-O7-C8 -180°	0.000
2	C5-C6-O7-C8 0°	0.147

15
C#Cn1ccc(OC)n1 conformer 1, 0.000 eV
C -3.543 0.469 -0.580
C -2.435 0.101 -0.293
N -1.205 -0.336 0.038
C -0.888 -1.517 0.646
C 0.468 -1.541 0.796
C 0.897 -0.309 0.239
O 2.175 0.077 0.181
C 2.384 1.354 -0.419
N -0.095 0.427 -0.220
H -4.516 0.802 -0.838
H -1.657 -2.219 0.912
H 1.076 -2.310 1.234
H 2.026 1.354 -1.447
H 1.858 2.127 0.138
H 3.454 1.520 -0.388

15
C#Cn1ccc(OC)n1 conformer 2, 0.147 eV
C 2.348 -3.213 0.740
C 1.666 -2.240 0.559
N 0.909 -1.137 0.382
C 0.779 -0.094 1.245
C -0.087 0.795 0.666
C -0.432 0.184 -0.569
O -1.255 0.628 -1.529
C -1.860 1.881 -1.260
N 0.162 -0.979 -0.751
H 2.946 -4.076 0.891
H 1.310 -0.081 2.179
H -0.417 1.734 1.069
H -2.488 2.102 -2.115
H -2.473 1.833 -0.359
H -1.107 2.663 -1.149

### C[C@H](CNO)NS(=O)(=O)[C@H](Nc1nsnc1F)c1nsc(F)n1

conformer	shape	ΔE (eV)
1	C1-C2-C3-N4 -178°; C2-C3-N4-O5 90°; C3-N4-O5-H31 -134°; C1-C2-N6-S7 -105°; C2-N6-S7-O8 50°; hydrogen bond O5-H···N13 1.90 Å; hydrogen bond N6-H···O5 2.11 Å	0.000
2	C1-C2-C3-N4 -177°; C2-C3-N4-O5 -175°; C3-N4-O5-H31 -127°; C1-C2-N6-S7 -83°; C2-N6-S7-O8 44°	0.184
3	C1-C2-C3-N4 78°; C2-C3-N4-O5 79°; C3-N4-O5-H31 -130°; C1-C2-N6-S7 -132°; C2-N6-S7-O8 50°	0.256
4	C1-C2-C3-N4 60°; C2-C3-N4-O5 75°; C3-N4-O5-H31 -131°; C1-C2-N6-S7 -157°; C2-N6-S7-O8 -11°	0.289
5	C1-C2-C3-N4 -169°; C2-C3-N4-O5 -44°; C3-N4-O5-H31 -130°; C1-C2-N6-S7 66°; C2-N6-S7-O8 -4°	0.306

### C[C@H](CNO)NS(=O)(=O)[C@@H](Nc1nsnc1F)c1nsc(F)n1

conformer	shape	ΔE (eV)
1	C1-C2-C3-N4 -177°; C2-C3-N4-O5 -75°; C3-N4-O5-H31 109°; C1-C2-N6-S7 -145°; C2-N6-S7-O8 -7°; hydrogen bond O5-H···O8 1.97 Å	0.000
2	C1-C2-C3-N4 179°; C2-C3-N4-O5 73°; C3-N4-O5-H31 117°; C1-C2-N6-S7 -78°; C2-N6-S7-O8 43°; hydrogen bond N4-H···N19 2.28 Å; hydrogen bond N6-H···O5 1.95 Å	0.018
3	C1-C2-C3-N4 177°; C2-C3-N4-O5 68°; C3-N4-O5-H31 127°; C1-C2-N6-S7 -101°; C2-N6-S7-O8 44°; hydrogen bond N6-H···O5 2.05 Å	0.024
4	C1-C2-C3-N4 -174°; C2-C3-N4-O5 -173°; C3-N4-O5-H31 -126°; C1-C2-N6-S7 -89°; C2-N6-S7-O8 42°; hydrogen bond N4-H···N13 2.29 Å	0.048
5	C1-C2-C3-N4 -63°; C2-C3-N4-O5 -172°; C3-N4-O5-H31 119°; C1-C2-N6-S7 -149°; C2-N6-S7-O8 -128°	0.097